A distorted molecule, computed forces (eV/Å, ±0.009) and positions (Å). Atoms in the order of the SMILES, hydrogens last

COc1ccc([C@](N)(O)COC(F)(F)F)cc1:

Energy above the relaxed shape: 0.289 eV

atom  Fx (eV/Å)  Fy (eV/Å)  Fz (eV/Å)  x (Å)   y (Å)   z (Å)
C1    -0.006     0.005      -0.017     -4.281  1.842   -1.777
O2    -0.001     0.058      -0.014     -3.929  0.535   -1.366
C3    0.338      -0.072     0.056      -2.620  0.313   -1.084
C4    1.632      0.411      0.188      -1.624  1.281   -1.153
C5    -5.015     -4.849     0.357      -0.246  0.996   -0.848
C6    0.466      1.579      -0.305     0.027   -0.360  -0.473
C7    -0.004     -0.146     0.046      1.449   -0.703  -0.084
N8    0.006      0.002      -0.006     2.384   0.082   -0.852
O9    0.042      -0.018     0.023      1.604   -2.108  -0.254
C10   -0.004     -0.014     -0.004     1.636   -0.361  1.388
O11   -0.008     -0.005     -0.018     2.981   -0.764  1.729
C12   -0.014     0.029      0.044      3.341   -0.548  2.999
F13   0.015      -0.004     -0.006     4.575   -0.989  3.163
F14   0.007      0.002      -0.007     2.549   -1.182  3.870
F15   -0.004     -0.026     -0.010     3.310   0.748   3.325
C16   -0.005     0.342      -0.079     -0.985  -1.323  -0.403
C17   -0.026     0.039      -0.003     -2.293  -0.993  -0.708
H18   -0.012     -0.013     -0.002     -5.349  1.822   -1.960
H19   -0.004     0.000      0.010      -3.759  2.119   -2.695
H20   0.006      0.003      0.011      -4.060  2.575   -1.000
H21   -0.170     0.036      -0.040     -1.847  2.295   -1.443
H22   2.704      2.637      -0.218     0.468   1.685   -0.903
H23   -0.008     -0.006     -0.003     3.330   -0.093  -0.539
H24   0.008      0.000      0.001      2.318   -0.180  -1.827
H25   0.000      -0.008     -0.004     2.446   -2.352  0.143
H26   0.010      0.013      -0.006     0.926   -0.924  1.990
H27   0.006      -0.007     0.005      1.524   0.709   1.547
H28   0.048      0.019      0.000      -0.736  -2.334  -0.123
H29   -0.007     -0.007     -0.002     -3.080  -1.731  -0.666